# Bond lengths and angles, computed (isolated molecules, atoms numbered as in the SMILES, hydrogens last)

## NCc1cncnn1

bond: length (Å)
N1-C2: 1.461
C2-C3: 1.502
C3:C4: 1.403
C4:N5: 1.319
N5:C6: 1.342
C6:N7: 1.324
N7:N8: 1.338
N8:C3: 1.326

angle: value (degrees)
N1-C2-C3: 110.1
C2-C3-C4: 121.8
C2-C3-N8: 117.3
C4-C3-N8: 120.9
C3-C4-N5: 121.0
C4-N5-C6: 114.3
N5-C6-N7: 127.1
C6-N7-N8: 118.0
N7-N8-C3: 118.7

## O=C(O[C@H]1NC[C@H]2CC[C@H]21)n1cncn1

bond: length (Å)
O1=C2: 1.203
C2-O3: 1.314
O3-C4: 1.449
C4-N5: 1.438
N5-C6: 1.464
C6-C7: 1.519
C7-C8: 1.547
C8-C9: 1.546
C9-C10: 1.546
C2-N11: 1.408
N11:C12: 1.359
C12:N13: 1.307
N13:C14: 1.371
C14:N15: 1.313
C10-C4: 1.522
N15:N11: 1.362
C10-C7: 1.560

angle: value (degrees)
O1-C2-O3: 127.8
O1-C2-N11: 121.0
O3-C2-N11: 111.2
C2-O3-C4: 114.3
O3-C4-N5: 110.8
O3-C4-C10: 108.9
N5-C4-C10: 105.5
C4-N5-C6: 106.6
N5-C6-C7: 102.8
C6-C7-C8: 115.3
C6-C7-C10: 105.2
C8-C7-C10: 89.6
C7-C8-C9: 90.1
C8-C9-C10: 90.1

## O=C(O[C@H]1NC[C@H]2CC[C@@H]21)n1cncn1

bond: length (Å)
O1=C2: 1.202
C2-O3: 1.315
O3-C4: 1.454
C4-N5: 1.459
N5-C6: 1.494
C6-C7: 1.516
C7-C8: 1.551
C8-C9: 1.568
C9-C10: 1.545
C2-N11: 1.409
N11:C12: 1.359
C12:N13: 1.308
N13:C14: 1.371
C14:N15: 1.313
C10-C4: 1.501
N15:N11: 1.361
C10-C7: 1.510

angle: value (degrees)
O1-C2-O3: 127.7
O1-C2-N11: 120.9
O3-C2-N11: 111.4
C2-O3-C4: 113.3
O3-C4-N5: 110.3
O3-C4-C10: 109.7
N5-C4-C10: 101.3
C4-N5-C6: 111.7
N5-C6-C7: 100.1
C6-C7-C8: 140.6
C6-C7-C10: 101.2
C8-C7-C10: 87.1
C7-C8-C9: 85.6
C8-C9-C10: 85.2

## O=C(O[C@H]1NC[C@@H]2CC[C@@H]21)n1cncn1

bond: length (Å)
O1=C2: 1.203
C2-O3: 1.311
O3-C4: 1.492
C4-N5: 1.412
N5-C6: 1.468
C6-C7: 1.522
C7-C8: 1.548
C8-C9: 1.547
C9-C10: 1.545
C2-N11: 1.413
N11:C12: 1.358
C12:N13: 1.308
N13:C14: 1.370
C14:N15: 1.313
C10-C4: 1.514
N15:N11: 1.361
C10-C7: 1.562

angle: value (degrees)
O1-C2-O3: 128.1
O1-C2-N11: 120.7
O3-C2-N11: 111.3
C2-O3-C4: 115.1
O3-C4-N5: 108.3
O3-C4-C10: 108.6
N5-C4-C10: 104.5
C4-N5-C6: 107.4
N5-C6-C7: 102.0
C6-C7-C8: 115.0
C6-C7-C10: 104.8
C8-C7-C10: 89.5
C7-C8-C9: 90.4
C8-C9-C10: 90.1

## FC(F)(F)[C@H]1C[C@@H](S)CO1

bond: length (Å)
F1-C2: 1.340
C2-F3: 1.330
C2-F4: 1.338
C2-C5: 1.517
C5-C6: 1.536
C6-C7: 1.529
C7-S8: 1.802
C7-C9: 1.519
C9-O10: 1.424
O10-C5: 1.418

angle: value (degrees)
F1-C2-F3: 107.7
F1-C2-F4: 107.5
F1-C2-C5: 110.3
F3-C2-F4: 107.6
F3-C2-C5: 111.8
F4-C2-C5: 111.8
C2-C5-C6: 112.0
C2-C5-O10: 109.2
C6-C5-O10: 107.7
C5-C6-C7: 102.5
C6-C7-S8: 116.0
C6-C7-C9: 101.6
S8-C7-C9: 115.2
C7-C9-O10: 104.0

## C#C/C=N\CCC(C)=O

bond: length (Å)
C1#C2: 1.207
C2-C3: 1.440
C3=N4: 1.275
N4-C5: 1.452
C5-C6: 1.518
C6-C7: 1.511
C7-C8: 1.507
C7=O9: 1.211

angle: value (degrees)
C1-C2-C3: 177.5
C2-C3-N4: 126.6
C3-N4-C5: 119.1
N4-C5-C6: 108.5
C5-C6-C7: 113.0
C6-C7-C8: 116.2
C6-C7-O9: 121.8
C8-C7-O9: 122.0